Vibrations (calculated, isolated molecules, harmonic):

CN[C@]1(SC)C[C@@](Cl)(NC(C)=O)C[C@H]1N, C9H18ClN3OS:

Harmonic vibrations (cm^-1): 46, 64, 78, 93, 107, 135, 143, 146, 169, 181, 200, 209, 244, 252, 283, 305, 329, 347, 366, 399, 419, 426, 447, 467, 501, 535, 558, 643, 694, 705, 732, 735, 795, 831, 871, 894, 916, 949, 972, 983, 990, 1005, 1033, 1059, 1061, 1091, 1118, 1132, 1156, 1173, 1179, 1212, 1244, 1254, 1290, 1298, 1330, 1339, 1355, 1366, 1408, 1418, 1453, 1470, 1475, 1480, 1482, 1492, 1495, 1499, 1508, 1530, 1535, 1670, 1732, 3014, 3046, 3048, 3060, 3092, 3094, 3098, 3128, 3138, 3145, 3146, 3150, 3153, 3154, 3487, 3533, 3582, 3654
Zero-point energy: 174.7 kcal/mol
Entropy at 298.15 K (vibrations below 60 cm^-1 counted as 60): 551.9 J/(mol K)
Rotational constants (GHz): 0.625, 0.417, 0.309

O=C(CO)Nc1cccc(C(F)(F)F)c1, C9H8F3NO2:

Harmonic vibrations (cm^-1): 10, 31, 51, 76, 97, 130, 158, 186, 240, 253, 295, 329, 365, 429, 461, 489, 529, 530, 586, 590, 650, 657, 664, 698, 712, 784, 816, 894, 898, 940, 985, 1009, 1016, 1038, 1095, 1099, 1122, 1177, 1180, 1191, 1211, 1257, 1261, 1286, 1343, 1351, 1367, 1440, 1465, 1503, 1536, 1598, 1648, 1668, 1762, 3046, 3095, 3188, 3199, 3221, 3253, 3596, 3874
Zero-point energy: 103.8 kcal/mol
Entropy at 298.15 K (vibrations below 60 cm^-1 counted as 60): 496.2 J/(mol K)
Rotational constants (GHz): 1.213, 0.284, 0.240

CO[C@H]1C[C@H]([C@](C)(CCO)CS(N)(=O)=O)CC[C@H](SC)S1, C13H27NO4S3:

Harmonic vibrations (cm^-1): 29, 38, 43, 65, 66, 81, 87, 107, 111, 117, 129, 151, 156, 167, 182, 190, 204, 212, 233, 248, 260, 268, 277, 286, 296, 307, 320, 354, 356, 379, 383, 408, 415, 439, 486, 493, 509, 539, 560, 564, 599, 650, 662, 689, 729, 749, 754, 801, 805, 852, 856, 894, 916, 947, 957, 975, 978, 986, 988, 1002, 1015, 1050, 1057, 1088, 1097, 1101, 1116, 1120, 1134, 1155, 1164, 1173, 1184, 1186, 1194, 1218, 1227, 1235, 1239, 1263, 1291, 1303, 1316, 1320, 1332, 1340, 1345, 1352, 1356, 1381, 1394, 1394, 1403, 1407, 1415, 1426, 1432, 1448, 1469, 1476, 1482, 1484, 1491, 1494, 1495, 1502, 1508, 1520, 1524, 1529, 1595, 3013, 3022, 3027, 3029, 3033, 3036, 3040, 3043, 3045, 3046, 3056, 3066, 3076, 3081, 3087, 3093, 3096, 3113, 3120, 3126, 3134, 3142, 3149, 3149, 3530, 3643, 3840
Zero-point energy: 256.4 kcal/mol
Entropy at 298.15 K (vibrations below 60 cm^-1 counted as 60): 701.6 J/(mol K)
Rotational constants (GHz): 0.374, 0.128, 0.119

CO[C@H]1C[C@H]([C@](C)(CCO)CS(N)(=O)=O)CC[C@@H](SC)S1, C13H27NO4S3:

Harmonic vibrations (cm^-1): 24, 37, 39, 58, 67, 71, 84, 108, 115, 123, 138, 157, 163, 171, 179, 184, 197, 220, 234, 236, 250, 252, 270, 285, 287, 308, 321, 340, 343, 383, 392, 410, 414, 425, 453, 474, 521, 531, 540, 587, 611, 640, 664, 716, 739, 762, 782, 788, 806, 846, 872, 900, 914, 952, 960, 966, 975, 981, 997, 1000, 1036, 1042, 1055, 1083, 1089, 1093, 1118, 1128, 1137, 1150, 1155, 1182, 1185, 1187, 1190, 1198, 1226, 1237, 1251, 1263, 1279, 1300, 1314, 1316, 1330, 1343, 1347, 1355, 1356, 1379, 1388, 1392, 1401, 1410, 1412, 1418, 1438, 1461, 1471, 1474, 1483, 1490, 1492, 1494, 1496, 1500, 1512, 1515, 1520, 1523, 1593, 2981, 3005, 3014, 3019, 3022, 3024, 3026, 3032, 3043, 3044, 3067, 3070, 3074, 3077, 3088, 3098, 3110, 3116, 3122, 3126, 3130, 3133, 3148, 3149, 3535, 3647, 3840
Zero-point energy: 256.2 kcal/mol
Entropy at 298.15 K (vibrations below 60 cm^-1 counted as 60): 703.8 J/(mol K)
Rotational constants (GHz): 0.342, 0.142, 0.122

NN[C@H]1CCCN(Cc2c[nH]nc2F)C1, C9H16FN5:

Harmonic vibrations (cm^-1): 24, 43, 56, 108, 139, 141, 207, 240, 269, 280, 321, 328, 356, 397, 418, 450, 475, 481, 493, 508, 579, 661, 681, 726, 784, 814, 826, 839, 879, 915, 924, 941, 948, 978, 995, 1010, 1049, 1083, 1099, 1135, 1155, 1164, 1172, 1181, 1199, 1216, 1252, 1264, 1277, 1293, 1305, 1317, 1337, 1347, 1352, 1387, 1388, 1396, 1421, 1428, 1438, 1488, 1491, 1497, 1499, 1501, 1514, 1517, 1555, 1638, 1682, 2903, 2909, 2929, 2940, 3025, 3044, 3070, 3072, 3077, 3086, 3095, 3260, 3424, 3524, 3568, 3700
Zero-point energy: 167.1 kcal/mol
Entropy at 298.15 K (vibrations below 60 cm^-1 counted as 60): 489.5 J/(mol K)
Rotational constants (GHz): 0.889, 0.371, 0.305

C=C[C@H](OC(=O)CB(O)O)C(C)C, C8H15BO4:

Harmonic vibrations (cm^-1): 22, 44, 62, 65, 85, 94, 141, 192, 212, 226, 247, 282, 324, 332, 349, 398, 422, 440, 458, 485, 537, 594, 627, 705, 745, 775, 817, 869, 888, 919, 936, 957, 959, 974, 999, 1014, 1017, 1035, 1121, 1124, 1150, 1175, 1191, 1204, 1222, 1292, 1320, 1335, 1348, 1368, 1392, 1394, 1407, 1424, 1447, 1464, 1467, 1496, 1498, 1511, 1521, 1696, 1745, 3027, 3033, 3036, 3037, 3080, 3104, 3110, 3126, 3132, 3136, 3145, 3155, 3242, 3691, 3854
Zero-point energy: 146.5 kcal/mol
Entropy at 298.15 K (vibrations below 60 cm^-1 counted as 60): 513.4 J/(mol K)
Rotational constants (GHz): 1.513, 0.379, 0.333